Computed positions (Å) and forces (kcal/mol/Å, ±0.2), distorted molecules. Atoms in the order of the SMILES, hydrogens last

C=C/C=C(\CO)C(=O)Oc1ccccc1

Energy above the relaxed shape: 11.9 kcal/mol

27
positions, forces
C -1.988 3.164 2.837 -0.4 1.1 0.9
C -0.930 3.093 2.019 -0.1 -1.3 -0.4
C -0.609 1.877 1.296 0.4 0.0 -0.3
C 0.439 1.693 0.469 0.1 1.6 1.5
C 1.495 2.713 0.138 4.9 -17.2 -26.3
O 1.540 2.942 -1.295 -58.5 189.8 121.2
C 0.632 0.401 -0.225 2.1 -0.6 -1.9
O 1.511 0.208 -1.032 -1.0 -1.9 1.7
O -0.267 -0.549 0.126 -0.8 0.1 0.6
C -0.151 -1.778 -0.527 -0.1 0.7 0.2
C -0.746 -1.947 -1.766 -0.1 -0.4 -0.2
C -0.680 -3.195 -2.374 0.1 0.1 0.3
C -0.028 -4.250 -1.742 -0.3 -0.2 -0.8
C 0.560 -4.057 -0.498 0.4 0.1 0.2
C 0.502 -2.812 0.119 -0.2 -0.4 -0.2
H -2.637 2.312 2.985 0.0 -0.3 0.0
H -2.224 4.072 3.374 0.0 -0.4 -0.4
H -0.300 3.960 1.889 0.4 0.9 0.0
H -1.287 1.046 1.444 0.0 0.1 -0.1
H 2.470 2.329 0.452 -0.8 0.7 1.8
H 1.314 3.640 0.672 -0.1 3.3 -10.3
H 1.758 2.232 -1.700 53.7 -176.0 -88.1
H -1.246 -1.115 -2.239 0.0 0.2 0.0
H -1.139 -3.342 -3.341 0.0 -0.1 -0.2
H 0.020 -5.218 -2.220 0.0 0.3 0.3
H 1.068 -4.874 -0.005 0.0 -0.1 0.1
H 0.953 -2.639 1.085 0.1 0.1 0.3

[SiH3]CC=C=C[C@H]1CO1

Energy above the relaxed shape: 57.7 kcal/mol

18
positions, forces
Si -0.479 -2.752 1.718 5.4 19.4 -29.0
C -0.724 -2.315 -0.131 1.2 84.6 25.5
C 0.373 -1.368 -0.659 1.4 -23.9 20.3
C 0.268 -0.088 -0.875 -7.9 -39.4 -12.4
C 0.116 1.132 -1.232 14.9 43.5 135.1
C 0.228 2.199 -0.039 -38.7 66.1 -258.5
C 0.596 3.618 -0.553 -38.5 -91.7 292.1
O -0.677 3.283 -0.170 -41.4 -5.5 9.7
H -0.528 -1.501 2.484 -0.3 0.9 4.6
H -1.531 -3.653 2.100 -10.9 -11.5 8.4
H 0.844 -3.374 1.859 2.0 -2.5 2.4
H -0.722 -3.173 -0.684 -1.8 -52.7 -35.2
H -1.664 -1.742 -0.329 8.8 -18.4 10.6
H 1.368 -1.778 -0.737 6.1 -5.5 -1.1
H -0.160 1.465 -2.136 -19.5 26.3 -72.0
H 0.546 1.919 0.797 49.3 -52.4 162.6
H 1.167 4.110 0.202 3.7 19.3 9.8
H 0.873 3.773 -1.381 66.3 43.3 -273.0

COC(=O)CSC(=O)Cc1ccc(Cl)cc1

Energy above the relaxed shape: 7.7 kcal/mol

27
positions, forces
C 0.213 0.868 2.410 -0.2 -22.5 3.8
O 0.693 -0.409 1.834 27.1 142.3 -69.9
C 0.432 -1.449 2.430 -21.3 -89.6 49.6
O -0.120 -1.505 3.496 -10.8 -11.4 22.0
C 0.920 -2.691 1.709 0.1 -8.2 1.5
S 1.218 -2.498 -0.053 -0.5 -0.1 0.0
C -0.413 -1.983 -0.507 0.2 -0.6 0.3
O -1.345 -2.019 0.258 0.1 0.4 -0.5
C -0.498 -1.388 -1.897 0.0 -0.1 -0.2
C -0.370 0.109 -1.754 0.3 -0.3 -0.4
C -1.446 0.860 -1.282 -0.1 -0.5 0.1
C -1.321 2.226 -1.073 0.3 0.6 0.1
C -0.104 2.843 -1.336 0.3 -0.5 -0.2
Cl 0.061 4.546 -1.071 0.0 0.4 0.2
C 0.981 2.117 -1.805 -0.5 -0.4 0.2
C 0.841 0.748 -2.009 -0.5 0.7 0.3
H 0.674 1.004 3.384 -0.2 -0.8 -0.8
H 0.473 1.680 1.739 4.0 -8.6 -5.5
H -0.865 0.795 2.527 1.3 -0.2 -0.1
H 0.189 -3.474 1.886 0.4 -0.7 -0.4
H 1.870 -2.995 2.147 -0.2 -0.3 0.0
H -1.466 -1.659 -2.316 0.0 0.1 0.0
H 0.295 -1.782 -2.531 -0.2 0.1 0.2
H -2.384 0.368 -1.063 -0.1 -0.1 0.0
H -2.153 2.811 -0.710 -0.2 0.1 0.0
H 1.918 2.614 -2.004 0.3 0.2 -0.1
H 1.687 0.175 -2.361 0.4 -0.3 -0.2

O=C(O)/C=C/[C@H]1C[C@H]1c1ccncc1

Energy above the relaxed shape: 14.1 kcal/mol

25
positions, forces
O 1.156 -2.665 2.022 6.1 2.5 7.6
C 2.040 -2.524 1.209 -21.2 -16.6 1.5
O 3.254 -3.092 1.348 3.6 21.7 -31.2
C 1.865 -1.862 -0.069 -15.1 31.8 -29.7
C 0.705 -1.199 -0.394 49.1 -37.4 30.6
C 0.513 -0.490 -1.618 -46.8 15.8 -19.0
C -0.946 -0.458 -2.213 28.1 5.5 42.3
C -0.358 0.791 -1.594 16.6 -11.3 -71.1
C -0.851 1.345 -0.359 50.6 19.8 22.7
C 0.008 2.062 0.455 15.3 18.0 15.2
C -0.476 2.600 1.667 28.3 9.3 -3.3
N -1.698 2.443 2.136 -30.4 -28.2 -15.1
C -2.512 1.644 1.353 39.8 47.9 36.6
C -2.075 1.167 0.158 -105.3 -56.5 -37.3
H 3.237 -3.541 2.168 0.1 -18.0 33.7
H 2.715 -1.867 -0.752 -5.0 0.3 3.2
H -0.064 -1.248 0.356 -9.1 4.4 2.6
H 1.277 -0.552 -2.359 11.2 4.3 -4.0
H -1.655 -1.032 -1.627 -0.5 4.4 -3.2
H -1.018 -0.538 -3.260 -2.6 0.0 -21.6
H 0.004 1.543 -2.362 -11.8 -20.6 26.0
H 1.057 2.237 0.180 -12.8 -2.2 2.0
H 0.202 3.211 2.290 -9.0 -9.0 -9.4
H -3.501 1.503 1.719 -11.5 -4.8 2.3
H -2.869 0.584 -0.438 32.2 18.9 18.8